Conformers, calculated (gas phase, atoms numbered as in the SMILES, hydrogens last, ±0.4 kJ/mol):

OC/C=C\c1cccc(CO)c1

| conformer | shape | ΔE (kJ/mol) |
| --- | --- | --- |
| 1 | H13-O1-C2-C3 -62°; O1-C2-C3-C4 137°; C3-C4-C5-C6 -144°; C8-C9-C10-O11 -46°; C9-C10-O11-H23 -57° | 0.00 |
| 2 | H13-O1-C2-C3 -52°; O1-C2-C3-C4 -88°; C3-C4-C5-C6 -149°; C8-C9-C10-O11 -57°; C9-C10-O11-H23 -54° | 0.15 |
| 3 | H13-O1-C2-C3 -50°; O1-C2-C3-C4 -89°; C3-C4-C5-C6 -146°; C8-C9-C10-O11 21°; C9-C10-O11-H23 -176° | 3.80 |
| 4 | H13-O1-C2-C3 -62°; O1-C2-C3-C4 138°; C3-C4-C5-C6 38°; C8-C9-C10-O11 -4°; C9-C10-O11-H23 178° | 4.03 |
| 5 | H13-O1-C2-C3 49°; O1-C2-C3-C4 89°; C3-C4-C5-C6 -34°; C8-C9-C10-O11 -27°; C9-C10-O11-H23 172° | 5.46 |

CS/C(=C/c1ccc(C#N)cc1)C1CC1

| conformer | shape | ΔE (kJ/mol) |
| --- | --- | --- |
| 1 | C1-S2-C3-C4 11°; C3-C4-C5-C6 -144°; S2-C3-C13-C14 -10° | 0.00 |
| 2 | C1-S2-C3-C4 144°; C3-C4-C5-C6 -150°; S2-C3-C13-C14 -52° | 7.74 |
| 3 | C1-S2-C3-C4 -68°; C3-C4-C5-C6 -145°; S2-C3-C13-C14 -135° | 22.02 |

CS/C(=C\c1ccc(C#N)cc1)C1CC1

| conformer | shape | ΔE (kJ/mol) |
| --- | --- | --- |
| 1 | C1-S2-C3-C4 -156°; C3-C4-C5-C6 -33°; S2-C3-C13-C14 -89° | 0.00 |
| 2 | C1-S2-C3-C4 -49°; C3-C4-C5-C6 -35°; S2-C3-C13-C14 27° | 0.23 |
| 3 | C1-S2-C3-C4 -37°; C3-C4-C5-C6 -34°; S2-C3-C13-C14 84° | 2.42 |
| 4 | C1-S2-C3-C4 38°; C3-C4-C5-C6 -148°; S2-C3-C13-C14 149° | 9.33 |

C/C(=C\OC(F)(F)F)Cc1ccccc1

| conformer | shape | ΔE (kJ/mol) |
| --- | --- | --- |
| 1 | C2-C3-O4-C5 -149°; C3-O4-C5-F6 -62°; C1-C2-C9-C10 61°; C2-C9-C10-C11 61° | 0.00 |
| 2 | C2-C3-O4-C5 148°; C3-O4-C5-F6 62°; C1-C2-C9-C10 -64°; C2-C9-C10-C11 -60° | 0.05 |
| 3 | C2-C3-O4-C5 -165°; C3-O4-C5-F6 179°; C1-C2-C9-C10 61°; C2-C9-C10-C11 69° | 0.17 |
| 4 | C2-C3-O4-C5 -155°; C3-O4-C5-F6 -62°; C1-C2-C9-C10 -63°; C2-C9-C10-C11 -66° | 0.26 |
| 5 | C2-C3-O4-C5 -180°; C3-O4-C5-F6 -61°; C1-C2-C9-C10 180°; C2-C9-C10-C11 -89° | 0.54 |

CC#C[C@H]1CC[C@H](CO)C1=O

| conformer | shape | ΔE (kJ/mol) |
| --- | --- | --- |
| 1 | C6-C7-C8-O9 176°; C7-C8-O9-H23 53°; hydrogen bond O9-H···O11 2.09 Å | 0.00 |
| 2 | C6-C7-C8-O9 179°; C7-C8-O9-H23 47°; hydrogen bond O9-H···O11 2.05 Å | 3.57 |
| 3 | C6-C7-C8-O9 -54°; C7-C8-O9-H23 -158° | 6.45 |
| 4 | C6-C7-C8-O9 -52°; C7-C8-O9-H23 -168° | 8.29 |
| 5 | C6-C7-C8-O9 64°; C7-C8-O9-H23 177° | 9.22 |

Cc1nnc([C@](C)(/C=C\[N+](=O)[O-])c2nnon2)c2[nH]cnc12

| conformer | shape | ΔE (kJ/mol) |
| --- | --- | --- |
| 1 | N4-C5-C6-C7 6°; C5-C6-C8-C9 -112°; C8-C9-N10-O11 -141°; C5-C6-C13-N14 176°; hydrogen bond N19-H···O12 1.91 Å | 0.00 |
| 2 | N4-C5-C6-C7 113°; C5-C6-C8-C9 -168°; C8-C9-N10-O11 -14°; C5-C6-C13-N14 -87°; hydrogen bond N19-H···N14 2.15 Å | 2.70 |
| 3 | N4-C5-C6-C7 1°; C5-C6-C8-C9 -114°; C8-C9-N10-O11 -136°; C5-C6-C13-N14 1°; hydrogen bond N19-H···O12 1.91 Å | 4.02 |
| 4 | N4-C5-C6-C7 3°; C5-C6-C8-C9 -156°; C8-C9-N10-O11 -26°; C5-C6-C13-N14 -99°; hydrogen bond N19-H···N17 2.18 Å | 6.78 |
| 5 | N4-C5-C6-C7 68°; C5-C6-C8-C9 -71°; C8-C9-N10-O11 0°; C5-C6-C13-N14 155°; hydrogen bond N19-H···N17 2.00 Å | 7.51 |